Calculated positions (Å), relaxed molecules. Atoms in no particular order

| atom | x (Å) | y (Å) | z (Å) |
| --- | --- | --- | --- |
| C1 | -0.782 | -0.705 | 0.843 |
| N2 | 1.118 | -0.464 | -0.718 |
| O3 | 1.597 | 2.919 | -2.268 |
| H4 | -2.104 | -0.644 | 3.091 |
| O5 | -1.264 | -1.794 | 1.586 |
| C6 | 0.400 | -1.175 | 0.050 |
| H7 | -1.559 | -0.315 | 0.171 |
| H8 | -0.487 | 0.122 | 1.503 |
| C9 | -2.371 | -1.432 | 2.380 |
| H10 | -2.680 | -2.318 | 2.926 |
| H11 | -0.272 | 1.082 | -1.166 |
| O12 | 2.699 | 0.845 | -2.522 |
| C13 | 0.775 | 0.958 | -0.869 |
| H14 | -3.201 | -1.080 | 1.762 |
| H15 | 0.876 | 1.477 | 0.090 |
| H16 | 2.629 | -0.047 | -2.153 |
| H17 | 0.649 | -2.227 | 0.165 |
| H18 | 2.240 | 3.191 | -2.926 |
| B19 | 1.738 | 1.606 | -1.942 |

Bonds of each atom but hydrogen, with their lengths:
C1: O5 1.404, C6 1.499, H7 1.099, H8 1.098
N2: C6 1.269, C13 1.471
O3: H18 0.959, B19 1.360
O5: C1 1.404, C9 1.410
C6: C1 1.499, N2 1.269, H17 1.087
C9: H4 1.094, O5 1.410, H10 1.086, H14 1.093
O12: H16 0.968, B19 1.356
C13: N2 1.471, H11 1.095, H15 1.095, B19 1.581
B19: O3 1.360, O12 1.356, C13 1.581

Double bond: N2=C6

C6=N2 Z: C1 and C13 on the same side

SMILES: COC/C=N\CB(O)O

Atoms in the order of the SMILES: C9, O5, C1, C6, N2, C13, B19, O3, O12

---

| atom | x (Å) | y (Å) | z (Å) |
| --- | --- | --- | --- |
| C1 | 4.559 | -0.665 | 0.354 |
| C2 | 0.001 | 1.190 | -0.544 |
| C3 | 4.215 | 0.762 | -1.574 |
| Cl4 | 6.705 | -0.205 | -1.215 |
| H5 | -1.536 | 1.241 | 0.968 |
| C6 | 0.947 | 0.394 | 0.333 |
| C7 | 2.878 | 0.900 | -1.222 |
| C8 | -3.223 | -0.764 | 0.226 |
| C9 | -5.235 | -2.018 | 0.861 |
| C10 | -4.080 | -0.026 | 1.010 |
| C11 | 5.042 | -0.022 | -0.781 |
| C12 | -5.240 | -0.747 | 1.375 |
| H13 | 0.300 | 2.241 | -0.500 |
| H14 | -5.987 | -2.778 | 0.987 |
| H15 | -6.036 | -0.353 | 1.986 |
| H16 | 2.821 | -0.999 | 1.573 |
| H17 | 4.614 | 1.250 | -2.450 |
| H18 | 5.225 | -1.270 | 0.952 |
| H19 | -3.881 | 0.992 | 1.310 |
| H20 | 2.236 | 1.508 | -1.843 |
| C21 | 2.373 | 0.267 | -0.087 |
| C22 | -1.436 | 1.026 | -0.095 |
| H23 | 0.115 | 0.863 | -1.577 |
| C24 | 3.226 | -0.514 | 0.696 |
| O25 | 0.558 | -0.113 | 1.365 |
| S26 | -3.838 | -2.343 | -0.061 |
| O27 | -1.305 | -1.159 | -1.053 |
| C28 | -1.934 | -0.381 | -0.360 |
| H29 | -2.088 | 1.719 | -0.632 |

Bonds of each atom but hydrogen, with their lengths:
C1: C11 1.391, H18 1.080, C24 1.384
C2: C6 1.516, H13 1.094, C22 1.514, H23 1.090
C3: C7 1.389, C11 1.388, H17 1.079
Cl4: C11 1.728
C6: C2 1.516, C21 1.492, O25 1.214
C7: C3 1.389, H20 1.080, C21 1.394
C8: C10 1.376, S26 1.719, C28 1.467
C9: C12 1.371, H14 1.077, S26 1.705
C10: C8 1.376, C12 1.414, H19 1.080
C11: C1 1.391, C3 1.388, Cl4 1.728
C12: C9 1.371, C10 1.414, H15 1.078
C21: C6 1.492, C7 1.394, C24 1.397
C22: C2 1.514, H5 1.089, C28 1.516, H29 1.093
C24: C1 1.384, H16 1.081, C21 1.397
O25: C6 1.214
S26: C8 1.719, C9 1.705
O27: C28 1.217
C28: C8 1.467, C22 1.516, O27 1.217

Double bonds: C6=O25, O27=C28
Aromatic bonds: C1:C11, C1:C24, C3:C7, C3:C11, C7:C21, C8:C10, C8:S26, C9:C12, C9:S26, C10:C12, C21:C24

SMILES: O=C(CCC(=O)c1cccs1)c1ccc(Cl)cc1

Atoms in the order of the SMILES: O25, C6, C2, C22, C28, O27, C8, C10, C12, C9, S26, C21, C7, C3, C11, Cl4, C1, C24

---

| atom | x (Å) | y (Å) | z (Å) |
| --- | --- | --- | --- |
| C1 | -1.454 | 0.045 | 0.747 |
| C2 | -0.247 | 0.561 | 0.491 |
| O3 | -0.033 | -2.753 | -2.166 |
| C4 | 0.528 | 1.256 | 1.564 |
| H5 | -0.185 | -2.066 | -0.279 |
| H6 | 0.796 | 1.494 | -1.168 |
| H7 | -1.872 | 0.075 | 1.744 |
| C8 | 0.028 | -1.867 | -1.340 |
| C9 | 0.360 | 0.554 | -0.847 |
| H10 | -0.022 | 1.282 | 2.498 |
| H11 | 0.854 | -0.372 | -2.672 |
| Cl12 | 2.074 | 0.406 | 1.885 |
| H13 | 0.798 | 2.267 | 1.268 |
| C14 | 0.430 | -0.494 | -1.684 |
| H15 | -2.054 | -0.391 | -0.038 |

Bonds of each atom but hydrogen, with their lengths:
C1: C2 1.337, H7 1.081, H15 1.080
C2: C1 1.337, C4 1.495, C9 1.469
O3: C8 1.213
C4: C2 1.495, H10 1.084, Cl12 1.793, H13 1.087
C8: O3 1.213, H5 1.100, C14 1.471
C9: C2 1.469, H6 1.085, C14 1.343
Cl12: C4 1.793
C14: C8 1.471, C9 1.343, H11 1.082

Double bonds: C1=C2, O3=C8, C9=C14

C9=C14 Z: C2 and C8 on the same side

SMILES: C=C(/C=C\C=O)CCl

Atoms in the order of the SMILES: C1, C2, C9, C14, C8, O3, C4, Cl12

---

| atom | x (Å) | y (Å) | z (Å) |
| --- | --- | --- | --- |
| C1 | -0.614 | -0.646 | -0.459 |
| H2 | -0.765 | -1.435 | 1.506 |
| S3 | -0.971 | -1.142 | -1.955 |
| H4 | -0.852 | 2.841 | -0.557 |
| C5 | -0.121 | -1.563 | 0.634 |
| C6 | -0.828 | 0.793 | -0.022 |
| H7 | -1.288 | 1.727 | -1.887 |
| C8 | 1.252 | -1.210 | 0.996 |
| H9 | -0.171 | -2.594 | 0.291 |
| H10 | 0.388 | 1.868 | -1.394 |
| H11 | 3.384 | -0.628 | 1.493 |
| O12 | -1.157 | 0.994 | 1.127 |
| C13 | 2.385 | -0.894 | 1.252 |
| C14 | -0.640 | 1.887 | -1.028 |

Bonds of each atom but hydrogen, with their lengths:
C1: S3 1.616, C5 1.509, C6 1.519
S3: C1 1.616
C5: C1 1.509, H2 1.092, C8 1.463, H9 1.088
C6: C1 1.519, O12 1.212, C14 1.498
C8: C5 1.463, C13 1.204
O12: C6 1.212
C13: C8 1.204, H11 1.062
C14: H4 1.085, C6 1.498, H7 1.088, H10 1.091

Double bonds: C1=S3, C6=O12
Triple bond: C8#C13

SMILES: C#CCC(=S)C(C)=O

Atoms in the order of the SMILES: C13, C8, C5, C1, S3, C6, C14, O12

---

| atom | x (Å) | y (Å) | z (Å) |
| --- | --- | --- | --- |
| H1 | 0.050 | -1.365 | -4.841 |
| C2 | -0.301 | 0.056 | -0.478 |
| H3 | 1.045 | -0.349 | 1.095 |
| H4 | -1.219 | 0.554 | -0.765 |
| H5 | 0.737 | 0.424 | 3.258 |
| H6 | 1.344 | -1.184 | -1.199 |
| N7 | -0.104 | 0.921 | 3.042 |
| C8 | 0.128 | 0.140 | 0.788 |
| N9 | -0.040 | -0.718 | -2.693 |
| H10 | -0.591 | 1.409 | 3.770 |
| C11 | -0.650 | 0.909 | 1.796 |
| O12 | -1.687 | 1.486 | 1.532 |
| C13 | 0.420 | -0.680 | -1.493 |
| S14 | 0.868 | -1.602 | -3.813 |

Bonds of each atom but hydrogen, with their lengths:
C2: H4 1.083, C8 1.339, C13 1.446
N7: H5 1.000, H10 1.003, C11 1.360
C8: C2 1.339, H3 1.084, C11 1.488
N9: C13 1.286, S14 1.691
C11: N7 1.360, C8 1.488, O12 1.216
O12: C11 1.216
C13: C2 1.446, H6 1.093, N9 1.286
S14: H1 1.335, N9 1.691

Double bonds: C2=C8, N9=C13, C11=O12

C8=C2 E: C11 and C13 on opposite sides
C13=N9 E: C2 and S14 on opposite sides

SMILES: NC(=O)/C=C/C=N/S

Atoms in the order of the SMILES: N7, C11, O12, C8, C2, C13, N9, S14

---

| atom | x (Å) | y (Å) | z (Å) |
| --- | --- | --- | --- |
| H1 | -3.461 | -0.044 | -1.975 |
| N2 | 2.773 | -0.173 | 1.392 |
| C3 | 0.070 | -0.275 | -0.051 |
| H4 | -0.894 | -1.264 | 1.434 |
| C5 | 1.151 | 0.787 | -0.209 |
| H6 | -1.559 | 1.115 | -0.088 |
| C7 | -3.470 | -0.364 | -0.928 |
| H8 | 2.763 | -0.556 | -0.647 |
| H9 | -3.820 | 0.469 | -0.311 |
| C10 | 2.571 | 0.290 | 0.016 |
| O11 | -2.197 | -0.800 | -0.516 |
| H12 | 3.268 | 1.086 | -0.268 |
| C13 | -1.232 | 0.223 | -0.638 |
| H14 | -1.101 | 0.490 | -1.694 |
| H15 | 2.619 | 0.592 | 2.036 |
| H16 | -4.153 | -1.202 | -0.818 |
| H17 | 0.371 | -1.161 | -0.631 |
| H18 | 3.728 | -0.479 | 1.523 |
| H19 | 1.102 | 1.194 | -1.222 |
| H20 | 0.690 | -0.959 | 1.757 |
| N21 | -0.156 | -0.576 | 1.358 |
| H22 | 0.933 | 1.607 | 0.481 |

Bonds of each atom but hydrogen, with their lengths:
N2: C10 1.466, H15 1.012, H18 1.011
C3: C5 1.524, C13 1.513, H17 1.101, N21 1.458
C5: C3 1.524, C10 1.521, H19 1.093, H22 1.094
C7: H1 1.095, H9 1.094, O11 1.407, H16 1.087
C10: N2 1.466, C5 1.521, H8 1.092, H12 1.095
O11: C7 1.407, C13 1.412
C13: C3 1.513, H6 1.098, O11 1.412, H14 1.097
N21: C3 1.458, H4 1.012, H20 1.011

C3 [C@H]: H17, N21, C5 anticlockwise seen from C13

SMILES: COC[C@H](N)CCN

Atoms in the order of the SMILES: C7, O11, C13, C3, N21, C5, C10, N2